Isomers (calculated, gas phase, 298.15 K):

C10H16O3 (±0.2 kcal/mol):

| isomer | enthalpy above the lowest of these (kcal/mol) |
| --- | --- |
| COC(=O)[C@H]1CCCC[C@@H]1C(C)=O | 0.0 |
| COC(=O)[C@H]1CCCC[C@H]1C(C)=O | 2.3 |

C11H11ClO2 (±0.2 kcal/mol):

| isomer | enthalpy above the lowest of these (kcal/mol) |
| --- | --- |
| CO[C@H](C=O)/C=C/c1ccc(Cl)cc1 | 0.0 |
| CO[C@H](C=O)/C=C\c1ccc(Cl)cc1 | 1.0 |

C16H27NOS2 (±0.3 kcal/mol):

| isomer | enthalpy above the lowest of these (kcal/mol) |
| --- | --- |
| C[C@H]([C@H]1C[C@H]2C[C@H]2SCO1)N1CCC[C@@H]2CCCS[C@H]21 | 0.0 |
| C[C@H]([C@H]1C[C@H]2C[C@H]2SCO1)N1CCC[C@H]2CCCS[C@@H]21 | 6.7 |
| C[C@H]([C@H]1C[C@H]2C[C@@H]2SCO1)N1CCC[C@H]2CCCS[C@H]21 | 10.8 |
| C[C@H]([C@H]1C[C@H]2C[C@@H]2SCO1)N1CCC[C@@H]2CCCS[C@H]21 | 11.2 |

C8H11ClN4O2 (±0.7 kcal/mol):

| isomer | enthalpy above the lowest of these (kcal/mol) |
| --- | --- |
| NC(=O)c1ncnn1[C@H](Cl)OC1CCC1 | 0.0 |
| N#CC[C@H]1CCN(/C=N/O)[C@]1(Cl)C(N)=O | 8.5 |

C12H12N2O4 (±0.8 kcal/mol):

| isomer | enthalpy above the lowest of these (kcal/mol) |
| --- | --- |
| NC(=O)[C@H]1CC[C@@H](c2ccc([N+](=O)[O-])cc2)C1=O | 0.0 |
| C[C@H](C[N+](=O)[O-])OC(=O)Cc1ccc(C#N)cc1 | 12.8 |
| CC(=O)CCC(=O)/N=C/c1ccc([N+](=O)[O-])cc1 | 20.6 |
| C=C[C@H](O/C=C\c1ccc([N+](=O)[O-])cc1)C(N)=O | 37.9 |
| C=C(C)CC(=O)O/N=C/c1ccc([N+](=O)[O-])cc1 | 61.2 |

C9H17NO3Si (±0.2 kcal/mol):

| isomer | enthalpy above the lowest of these (kcal/mol) |
| --- | --- |
| C=C[C@H](OC/C=C/[N+](=O)[O-])[Si](C)(C)C | 0.0 |
| C=C[C@H](OC/C=C\[N+](=O)[O-])[Si](C)(C)C | 2.3 |

C15H18O3 (±0.8 kcal/mol):

| isomer | enthalpy above the lowest of these (kcal/mol) |
| --- | --- |
| C=C[C@H](CC(=O)O)OC/C=C/c1ccc(C)cc1 | 0.0 |
| COC(Cc1ccc(C)cc1)(OC)c1ccco1 | 11.3 |
| C=C[C@H](OC/C=C/C(=O)OC)c1ccc(C)cc1 | 13.4 |
| COc1ccc(C(=O)/C=C\[C@H](O)C2CCC2)cc1 | 23.4 |
| C=C[C@H](CC(C)=O)OC/C=C\Oc1ccccc1 | 29.1 |

C14H13N3OS (±0.8 kcal/mol):

| isomer | enthalpy above the lowest of these (kcal/mol) |
| --- | --- |
| COc1cnc2scnc2c1N(C)c1ccccc1 | 0.0 |
| O=C(Nc1nncc2ccccc12)[C@]12CCS[C@H]1C2 | 4.3 |
| Sc1cc2ccncc2nc1C#C[C@H]1CCNCO1 | 29.9 |